**Reaction enthalpies from bond strengths, calculated (isolated molecules, 298.15 K, bond dissociation enthalpies in kJ/mol, machine-learned potential, ±2 kJ/mol)**

CC(C)(C)c1ccc(CF)cc1 + chlorine, ClCl -> hydrogen chloride, Cl + CC(C)(C)c1ccc(CF)cc1Cl; broken H-C in CC(C)(C)c1ccc(CF)cc1 465.8, Cl-Cl in chlorine, ClCl 242.0; formed H-Cl in hydrogen chloride, Cl 431.1, C-Cl in CC(C)(C)c1ccc(CF)cc1Cl 385.4; ΔH 707.8 - 816.5 = -108.7 kJ/mol

CC(C)(C)c1ccc(O)cc1 + hydrogen peroxide, OO -> water, O + CC(C)(C)c1ccc(OO)cc1; broken H-O in CC(C)(C)c1ccc(O)cc1 360.5, O-O in hydrogen peroxide, OO 209.5; formed H-O in water, O 496.4, O-O in CC(C)(C)c1ccc(OO)cc1 89.5; ΔH 570.0 - 585.9 = -15.9 kJ/mol

CC(C)(C)c1ccc(S)cc1 + methane, C -> neopentane, CC(C)(C)C + thiophenol, Sc1ccccc1; broken C-C in CC(C)(C)c1ccc(S)cc1 414.1, C-H in methane, C 438.0; formed C-C in neopentane, CC(C)(C)C 366.4, C-H in thiophenol, Sc1ccccc1 474.4; ΔH 852.1 - 840.8 = 11.3 kJ/mol

CC(C)c1ccc(C#N)cc1 + chloromethane, CCl -> methane, C + CC(C)c1ccc(C#N)cc1Cl; broken H-C in CC(C)c1ccc(C#N)cc1 471.2, C-Cl in chloromethane, CCl 349.7; formed H-C in methane, C 438.0, C-Cl in CC(C)c1ccc(C#N)cc1Cl 398.1; ΔH 820.9 - 836.1 = -15.2 kJ/mol

CC(C)c1ccc(C(=O)O)cc1 + hydrogen fluoride, F -> O=C(O)F + isopropylbenzene, CC(C)c1ccccc1; broken C-C in CC(C)c1ccc(C(=O)O)cc1 450.2, F-H in hydrogen fluoride, F 570.3; formed C-F in O=C(O)F 508.9, C-H in isopropylbenzene, CC(C)c1ccccc1 472.3; ΔH 1020.5 - 981.2 = 39.3 kJ/mol